## Bonds broken and formed, computed (gas phase, 298.15 K, bond dissociation enthalpies in kJ/mol, ±1.8 kJ/mol)

Cc1c[nH]c([N+](=O)[O-])n1 + methane, C → Cc1c[nH]c(C)n1 + O=[NH+][O-]: ΔH -4 kJ/mol
  broken: C-N in Cc1c[nH]c([N+](=O)[O-])n1 310, C-H in methane, C 438
  formed: C-C in Cc1c[nH]c(C)n1 458, N-H in O=[NH+][O-] 294

c1ccnnc1 + methane, C → Cc1ccnnc1 + hydrogen, [H][H]: ΔH 37 kJ/mol
  broken: C-H in c1ccnnc1 465, C-H in methane, C 438
  formed: C-C in Cc1ccnnc1 431, H-H in hydrogen, [H][H] 435

C#CCNCN + methane, C → C#CCNCC + ammonia, N: ΔH -17 kJ/mol
  broken: C-N in C#CCNCN 344, C-H in methane, C 438
  formed: C-C in C#CCNCC 350, N-H in ammonia, N 449